Computed conformers (gas phase, atoms numbered as in the SMILES, hydrogens last, from a machine-learned potential, ±0.004 eV)

C[Si](C)(C)[C@H]1CNCN[C@@H]1C(=O)O:

conformer: shape, relative energy (eV)
1: C1-Si2-C5-C6 41°; N9-C10-C11-O12 132°; C10-C11-O13-H31 -179°; Si2 on C5 equatorial; C11 on C10 equatorial, 0.000
2: C1-Si2-C5-C6 172°; N9-C10-C11-O12 11°; C10-C11-O13-H31 -176°; Si2 on C5 axial; C11 on C10 axial, 0.121
3: C1-Si2-C5-C6 -66°; N9-C10-C11-O12 -148°; C10-C11-O13-H31 177°; Si2 on C5 axial; C11 on C10 axial, 0.147
4: C1-Si2-C5-C6 -162°; N9-C10-C11-O12 -157°; C10-C11-O13-H31 -8°; hydrogen bond O13-H···N9 1.90 Å, 0.163
5: C1-Si2-C5-C6 67°; N9-C10-C11-O12 -78°; C10-C11-O13-H31 -177°, 0.231

C[Si](C)(C)[C@H]1CNCO1:

1: C1-Si2-C5-C6 -55°, 0.000
2: C1-Si2-C5-C6 63°, 0.010
3: C1-Si2-C5-C6 68°, 0.178

C[Si](C)(C)[C@H]1CNCS[C@H]1OC(F)(F)F:

1: C1-Si2-C5-C6 63°; S9-C10-O11-C12 -92°; C10-O11-C12-F13 56°; Si2 on C5 equatorial; O11 on C10 axial, 0.000
2: C1-Si2-C5-C6 -58°; S9-C10-O11-C12 -92°; C10-O11-C12-F13 177°, 0.114
3: C1-Si2-C5-C6 31°; S9-C10-O11-C12 -128°; C10-O11-C12-F13 -58°; Si2 on C5 axial; O11 on C10 equatorial, 0.158

C[Si](C)(C)[C@H]1CNCS[C@@H]1OC(F)(F)F:

1: C1-Si2-C5-C6 79°; S9-C10-O11-C12 103°; C10-O11-C12-F13 63°; Si2 on C5 axial; O11 on C10 axial, 0.000
2: C1-Si2-C5-C6 -56°; S9-C10-O11-C12 101°; C10-O11-C12-F13 -57°; Si2 on C5 axial; O11 on C10 axial, 0.112
3: C1-Si2-C5-C6 58°; S9-C10-O11-C12 167°; C10-O11-C12-F13 -158°; Si2 on C5 axial; O11 on C10 axial, 0.167
4: C1-Si2-C5-C6 49°; S9-C10-O11-C12 -80°; C10-O11-C12-F13 -72°; Si2 on C5 axial; O11 on C10 axial, 0.259
5: C1-Si2-C5-C6 -83°; S9-C10-O11-C12 -80°; C10-O11-C12-F13 170°; Si2 on C5 axial; O11 on C10 axial, 0.325

C[Si](C)(C)[C@H]1CO[C@H](O[C@H]2CCC[C@H]3NCO[C@H]32)CSC1:

1: C1-Si2-C5-C6 49°; O7-C8-O9-C10 66°; C8-O9-C10-C11 146°; O9 on C10 equatorial; N15 on C14 equatorial; O17 on C18 axial, 0.000
2: C1-Si2-C5-C6 170°; O7-C8-O9-C10 75°; C8-O9-C10-C11 160°; O9 on C10 equatorial; N15 on C14 equatorial; O17 on C18 axial, 0.004
3: C1-Si2-C5-C6 50°; O7-C8-O9-C10 86°; C8-O9-C10-C11 -46°; O9 on C10 equatorial; N15 on C14 equatorial; O17 on C18 axial, 0.072
4: C1-Si2-C5-C6 -58°; O7-C8-O9-C10 53°; C8-O9-C10-C11 65°; O9 on C10 equatorial; N15 on C14 equatorial; O17 on C18 axial, 0.123
5: C1-Si2-C5-C6 61°; O7-C8-O9-C10 61°; C8-O9-C10-C11 134°; O9 on C10 equatorial; N15 on C14 equatorial; O17 on C18 axial, 0.149

C[Si](C)(C)[C@H]1CO[C@H](O[C@H]2CCC[C@H]3NCO[C@@H]32)CSC1:

1: C1-Si2-C5-C6 179°; O7-C8-O9-C10 66°; C8-O9-C10-C11 92°; O9 on C10 equatorial; N15 on C14 equatorial; O17 on C18 equatorial, 0.000
2: C1-Si2-C5-C6 48°; O7-C8-O9-C10 62°; C8-O9-C10-C11 96°; O9 on C10 equatorial; N15 on C14 equatorial; O17 on C18 equatorial, 0.069
3: C1-Si2-C5-C6 57°; O7-C8-O9-C10 71°; C8-O9-C10-C11 -94°; O9 on C10 equatorial; N15 on C14 equatorial; O17 on C18 equatorial, 0.071
4: C1-Si2-C5-C6 163°; O7-C8-O9-C10 85°; C8-O9-C10-C11 -180°, 0.140